Computed tautomers (isolated molecules, 298.15 K, machine-learned potential, ±2 kJ/mol)

tautomer A: tautomer B | ΔH (A to B) (kJ/mol) | ΔG (A to B) (kJ/mol)
- CC(O)=CC=COP(=O)(O)O: CC(=O)CC=COP(=O)(O)O | -47 | -40
- C=C(O)CC=COP(=O)(O)O: CC(=O)CC=COP(=O)(O)O | -67 | -64